Computed reaction enthalpies from bond strengths (gas phase, 298.15 K, bond dissociation enthalpies in kcal/mol, from a machine-learned potential, ±0.5 kcal/mol)

CC(=O)C1CCC(C(C)(C)C)CC1 + hydrogen, [H][H] -> methane, C + CC(=O)C1CCC(C(C)C)CC1: ΔH -11.4 kcal/mol
  broken: C-C in CC(=O)C1CCC(C(C)(C)C)CC1 85.4, H-H in hydrogen, [H][H] 104.1
  formed: C-H in methane, C 104.7, C-H in CC(=O)C1CCC(C(C)C)CC1 96.2

COC(=O)c1ccon1 + ammonia, N -> COC(N)=O + c1cnoc1: ΔH -6.0 kcal/mol
  broken: C-C in COC(=O)c1ccon1 108.2, N-H in ammonia, N 107.2
  formed: C-N in COC(N)=O 104.2, C-H in c1cnoc1 117.2